# Geometry (computed, gas phase, Å, at the energy minimum)

## NC(=O)CC(=O)/C=C\CC=O, C7H9NO3

20
NC(=O)CC(=O)/C=C\CC=O C7H9NO3
H -2.52 1.17 -0.70
O 1.42 1.06 -0.22
O 0.99 -3.42 -1.14
C 1.44 -1.08 -1.26
O -0.39 0.38 2.10
H -1.09 -0.37 -1.78
C -0.66 0.32 -1.06
H 0.28 -1.30 1.11
H 2.51 -1.01 -1.07
C 0.92 -2.35 -0.58
C -1.47 1.19 -0.45
H -0.25 2.82 0.26
C 0.79 0.20 -0.80
H -0.31 2.29 2.68
H -1.89 2.82 0.89
C -0.55 1.56 1.89
C -1.06 2.17 0.61
H 0.10 -3.02 1.13
H 1.28 -1.23 -2.32
N 0.45 -2.20 0.68

Rotational constants (GHz): 2.009, 0.726, 0.656

## NC(=O)CC(=O)/C=C/CO, C6H9NO3

19
NC(=O)CC(=O)/C=C/CO C6H9NO3
H 1.42 -1.43 -3.11
C -0.77 0.94 0.65
H -2.35 2.20 -0.01
H -3.38 0.35 0.90
H 2.66 -1.04 0.27
N 1.65 -1.44 -2.13
O -3.06 0.99 1.53
H -1.40 -0.90 1.48
H 1.57 -2.31 -1.63
H 0.01 1.48 0.12
H -1.78 2.54 1.61
O 1.52 0.82 -1.99
O 0.58 -2.34 0.71
C 0.58 -1.13 0.62
C -2.02 1.73 0.92
H 1.94 0.57 0.47
C 1.64 -0.27 -1.46
C -0.61 -0.35 0.98
C 1.79 -0.42 0.05

Rotational constants (GHz): 2.113, 0.738, 0.606

## NC(=O)C/C=C\C(=O)CC(F)(F)F, C7H8F3NO2

21
NC(=O)C/C=C\C(=O)CC(F)(F)F C7H8F3NO2
H -2.34 -0.35 0.88
O -0.40 0.10 1.41
H 0.86 1.31 -1.36
C 0.40 0.62 0.66
H 1.39 1.51 2.32
C -2.58 -1.26 -0.94
F 3.24 0.84 -0.29
H 1.55 2.44 0.82
C -1.08 -1.57 -0.94
F 3.84 1.49 1.67
N -3.00 -0.64 0.19
H -3.96 -0.33 0.22
C 2.90 0.82 1.01
C 1.54 1.44 1.25
H -0.30 -0.34 -2.58
C -0.33 -0.41 -1.50
H -0.95 -2.43 -1.60
C 0.32 0.55 -0.81
H -0.74 -1.81 0.06
F 2.93 -0.45 1.41
O -3.29 -1.53 -1.88

Rotational constants (GHz): 2.137, 0.339, 0.321